# Computed bond lengths and angles of O/N=C/[C@H]1CCC[C@H](O)[C@@H]1C(F)F (isolated molecules, atoms numbered as in the SMILES, hydrogens last)

bond: length (Å)
O1-N2: 1.403
N2=C3: 1.273
C3-C4: 1.494
C4-C5: 1.533
C5-C6: 1.524
C6-C7: 1.524
C7-C8: 1.519
C8-O9: 1.421
C8-C10: 1.536
C10-C11: 1.513
C11-F12: 1.369
C11-F13: 1.361
C10-C4: 1.537

angle: value (degrees)
O1-N2-C3: 110.7
N2-C3-C4: 120.1
C3-C4-C5: 109.6
C3-C4-C10: 111.2
C5-C4-C10: 109.4
C4-C5-C6: 112.2
C5-C6-C7: 111.2
C6-C7-C8: 111.0
C7-C8-O9: 106.2
C7-C8-C10: 109.8
O9-C8-C10: 112.5
C8-C10-C11: 112.7
C8-C10-C4: 111.2
C11-C10-C4: 112.2